Bond lengths and angles (calculated, gas phase, atoms numbered as in the SMILES, hydrogens last)

c1cnc2c(c1)ncc1cnccc12:

bond: length (Å)
C1:C2: 1.405
C2:N3: 1.320
N3:C4: 1.351
C4:C5: 1.408
C5:C6: 1.405
C5:N7: 1.384
N7:C8: 1.298
C8:C9: 1.433
C9:C10: 1.408
C10:N11: 1.318
N11:C12: 1.354
C12:C13: 1.377
C13:C14: 1.402
C6:C1: 1.374
C14:C9: 1.400
C14:C4: 1.441

angle: value (degrees)
C2-C1-C6: 118.8
C1-C2-N3: 123.9
C2-N3-C4: 117.4
N3-C4-C5: 123.2
N3-C4-C14: 118.9
C5-C4-C14: 117.9
C4-C5-C6: 117.9
C4-C5-N7: 123.8
C6-C5-N7: 118.3
C5-C6-C1: 118.8
C5-N7-C8: 117.3
N7-C8-C9: 124.4
C8-C9-C10: 122.4
C8-C9-C14: 119.2

C=CC/C(=C/c1ccco1)C1CC1:

bond: length (Å)
C1=C2: 1.331
C2-C3: 1.506
C3-C4: 1.504
C4=C5: 1.346
C5-C6: 1.447
C6:C7: 1.366
C7:C8: 1.429
C8:C9: 1.355
C9:O10: 1.357
C4-C11: 1.482
C11-C12: 1.516
C12-C13: 1.497
O10:C6: 1.370
C13-C11: 1.504

angle: value (degrees)
C1-C2-C3: 125.4
C2-C3-C4: 114.8
C3-C4-C5: 119.2
C3-C4-C11: 118.7
C5-C4-C11: 122.0
C4-C5-C6: 127.1
C5-C6-C7: 136.0
C5-C6-O10: 114.7
C7-C6-O10: 109.3
C6-C7-C8: 106.7
C7-C8-C9: 106.1
C8-C9-O10: 110.6
C9-O10-C6: 107.3
C4-C11-C12: 120.0

C=CC/C(=C\c1ccco1)C1CC1:

bond: length (Å)
C1=C2: 1.332
C2-C3: 1.502
C3-C4: 1.511
C4=C5: 1.344
C5-C6: 1.445
C6:C7: 1.365
C7:C8: 1.428
C8:C9: 1.355
C9:O10: 1.360
C4-C11: 1.487
C11-C12: 1.497
C12-C13: 1.506
O10:C6: 1.367
C13-C11: 1.509

angle: value (degrees)
C1-C2-C3: 124.3
C2-C3-C4: 110.6
C3-C4-C5: 124.9
C3-C4-C11: 113.9
C5-C4-C11: 121.1
C4-C5-C6: 129.6
C5-C6-C7: 129.7
C5-C6-O10: 120.9
C7-C6-O10: 109.4
C6-C7-C8: 106.8
C7-C8-C9: 105.9
C8-C9-O10: 110.7
C9-O10-C6: 107.1
C4-C11-C12: 122.8